# Calculated heats of reaction (isolated molecules, 298.15 K, ±0.03 eV)

reaction: heat of reaction (eV) | ΔG (eV)
CC(=O)c1cc(C(C)C)no1 + C (methane) → CC=O (acetaldehyde) + Cc1cc(C(C)C)no1: 0.286 | 0.187
CC(=O)c1cc(C(C)C)no1 + CO (methanol) → COC(C)(O)c1cc(C(C)C)no1: -0.341 | 0.243
CC(=O)c1cc(C(C)C)no1 + O (water) → CC(C)c1cc(C(C)(O)O)on1: -0.139 | 0.379
CC(=O)c1cc(C(F)(F)F)no1 + ClCl (chlorine) → CC(=O)c1onc(C(F)(F)F)c1Cl + Cl (hydrogen chloride): -0.954 | -0.927
CC(=O)c1cc(C(F)(F)F)no1 + O[N+](=O)[O-] (nitric acid) → CC(=O)c1onc(C(F)(F)F)c1[N+](=O)[O-] + O (water): -0.618 | -0.558
CC(=O)c1cc(C(F)(F)F)no1 + CO (methanol) → COC(C)(O)c1cc(C(F)(F)F)no1: -0.391 | 0.191
CC(=O)c1cc(C(F)(F)F)no1 + C#N (hydrogen cyanide) → CC(O)(C#N)c1cc(C(F)(F)F)no1: -0.298 | 0.208